**Proton affinities, computed (isolated molecules, 298.15 K, from a machine-learned potential, ±0.02 eV)**

O=C1OC(O)CC1Cc1ccccc1

{"ion_formed": "OC1CC(Cc2ccccc2)C(=[OH+])O1", "atom": "O", "proton_affinity_ev": 9.026}
{"ion_formed": "O=C1OC([OH2+])CC1Cc1ccccc1", "atom": "O", "proton_affinity_ev": 8.402}

CP(CS(C)(=O)=O)n1nnc(N=C(Cl)c2ncco2)n1

{"ion_formed": "CP(CS(C)(=O)=O)n1n[nH+]c(N=C(Cl)c2ncco2)n1", "atom": "N", "proton_affinity_ev": 9.696}
{"ion_formed": "CP(CS(C)(=O)=O)n1nnc(N=C(Cl)c2[nH+]cco2)n1", "atom": "N", "proton_affinity_ev": 9.512}
{"ion_formed": "CP(CS(C)(=O)=O)n1nnc([NH+]=C(Cl)c2ncco2)n1", "atom": "N", "proton_affinity_ev": 9.397}
{"ion_formed": "CP(CS(C)(=O)=O)n1nnc(N=C(Cl)c2ncco2)[nH+]1", "atom": "N", "proton_affinity_ev": 9.314}
{"ion_formed": "CP(CS(C)(=O)=O)n1nc(N=C(Cl)c2ncco2)n[nH+]1", "atom": "N", "proton_affinity_ev": 9.126}
{"ion_formed": "C[PH+](CS(C)(=O)=O)n1nnc(N=C(Cl)c2ncco2)n1", "atom": "P", "proton_affinity_ev": 8.905}

CSC1COC(C(C)=O)C1

{"ion_formed": "CSC1COC(C(C)=[OH+])C1", "atom": "O", "proton_affinity_ev": 9.047}
{"ion_formed": "CSC1C[OH+]C(C(C)=O)C1", "atom": "O", "proton_affinity_ev": 8.894}
{"ion_formed": "C[SH+]C1COC(C(C)=O)C1", "atom": "S", "proton_affinity_ev": 8.739}

C#CCCOC(=O)C=C

{"ion_formed": "C#CCCOC(=[OH+])C=C", "atom": "O", "proton_affinity_ev": 8.791}
{"ion_formed": "C#CCC[OH+]C(=O)C=C", "atom": "O", "proton_affinity_ev": 7.908}

C=CCOC(=O)CP(=O)(O)O

{"ion_formed": "C=CCOC(=O)CP(O)(O)=[OH+]", "atom": "O", "proton_affinity_ev": 9.116}
{"ion_formed": "C=CCOC(=[OH+])CP(=O)(O)O", "atom": "O", "proton_affinity_ev": 9.053}

CC(=O)C1(N(CNN)c2ncc[nH]2)CCCNCCC1S(N)(=O)=O

{"ion_formed": "CC(=O)C1(N(CNN)c2[nH]cc[nH+]2)CCCNCCC1S(N)(=O)=O", "atom": "N", "proton_affinity_ev": 10.605}
{"ion_formed": "CC(=O)C1(N(CNN)c2ncc[nH]2)CCC[NH2+]CCC1S(N)(=O)=O", "atom": "N", "proton_affinity_ev": 10.414}
{"ion_formed": "CC(=O)C1(N(C[NH2+]N)c2ncc[nH]2)CCCNCCC1S(N)(=O)=O", "atom": "N", "proton_affinity_ev": 10.404}
{"ion_formed": "CC(=O)C1(N(CN[NH3+])c2ncc[nH]2)CCCNCCC1S(N)(=O)=O", "atom": "N", "proton_affinity_ev": 10.225}
{"ion_formed": "CC(=O)C1([NH+](CNN)c2ncc[nH]2)CCCNCCC1S(N)(=O)=O", "atom": "N", "proton_affinity_ev": 9.597}

O=CC1CCC(=O)C(F)C1

{"ion_formed": "O=C1CCC(C=[OH+])CC1F", "atom": "O", "proton_affinity_ev": 8.158}